**Reaction thermochemistry, calculated (gas phase, 298.15 K, machine-learned potential, ±0.03 eV)**

reaction	type	ΔH (eV)
ethane, CC + CCc1cc2ccc(C)cc2o1 ⇌ Cc1ccc2cc(C(C)C)oc2c1 + methane, C	reverse of the exchange of groups with methane	-0.174
Cc1cc2oc(C(C)C)cc2cc1Cl + hydrogen chloride, Cl ⇌ Cc1ccc2cc(C(C)C)oc2c1 + chlorine, ClCl	reverse of the chlorination of the aromatic ring	1.296
Cc1cc([N+](=O)[O-])c2cc(C(C)C)oc2c1 + water, O ⇌ Cc1ccc2cc(C(C)C)oc2c1 + nitric acid, O[N+](=O)[O-]	reverse of the nitration of the aromatic ring with nitric acid	1.365
Cc1ccc2c(Cl)c(C(C)C)oc2c1 + hydrogen chloride, Cl ⇌ Cc1ccc2cc(C(C)C)oc2c1 + chlorine, ClCl	reverse of the chlorination of the aromatic ring	1.193
Cc1ccc2c([N+](=O)[O-])c(C(C)C)oc2c1 + water, O ⇌ Cc1ccc2cc(C(C)C)oc2c1 + nitric acid, O[N+](=O)[O-]	reverse of the nitration of the aromatic ring with nitric acid	1.241
Cc1ccc2cc(C(C)(C)Cl)oc2c1 + hydrogen chloride, Cl ⇌ Cc1ccc2cc(C(C)C)oc2c1 + chlorine, ClCl	reverse of the chlorination of a saturated carbon	1.335
CC(C)c1cc2ccc(CCl)cc2o1 + hydrogen chloride, Cl ⇌ Cc1ccc2cc(C(C)C)oc2c1 + chlorine, ClCl	reverse of the chlorination of a saturated carbon	1.198